Geometry of CC#CNC(=O)Nc1ccc(C#N)cc1, C11H9N3O (calculated, isolated molecules, Å, at the energy minimum)

24
C11H9N3O
C -1.372 -2.543 -0.715
N -1.310 -6.046 -0.641
C 0.630 -3.308 0.391
C 1.037 -1.998 0.596
C -0.977 -4.950 -0.469
H -1.274 4.439 -1.779
C 0.742 3.105 0.364
C 1.669 0.918 0.903
C -0.134 3.773 -0.127
H -0.098 1.066 -0.073
H -2.140 4.427 -0.237
N 0.558 0.398 0.298
C -0.569 -3.592 -0.262
H 1.250 -4.120 0.742
C 0.232 -0.952 0.140
H -0.928 5.662 -0.561
H -1.594 -0.424 -0.867
H -2.301 -2.757 -1.222
C -0.971 -1.236 -0.514
O 2.573 0.289 1.407
H 1.963 -1.781 1.099
N 1.691 2.310 0.899
C -1.178 4.613 -0.709
H 2.503 2.709 1.336

Rotational constants (GHz): 1.391, 0.256, 0.216